# Calculated electron affinities of radicals (gas phase, 298.15 K, ±0.5 kcal/mol)

| radical | anion | electron affinity (kcal/mol) |
| --- | --- | --- |
| [CH2]C(=O)Oc1cc(CC)[nH]n1 | [CH2-]C(=O)Oc1cc(CC)[nH]n1 | 46.5 |
| CCC1=CC(OC(C)=O)=N[N]1 | CCc1cc(OC(C)=O)n[n-]1 | 70.1 |
| CN(C([O])=O)c1ccc(Cl)cc1 | CN(C(=O)[O-])c1ccc(Cl)cc1 | 88.6 |
| [CH2]S(=O)(=O)N1CCC(C2CC2)CC1=O | [CH2-]S(=O)(=O)N1CCC(C2CC2)CC1=O | 55.7 |
| CS(=O)(=O)N1CCC(C2CC2)[CH]C1=O | CS(=O)(=O)N1CCC(C2CC2)[CH-]C1=O | 51.8 |
| [C]#CCC(=O)C=CCSC | [C-]#CCC(=O)C=CCSC | 79.8 |
| C#C[CH]C(=O)C=CCSC | C#C[CH-]C(=O)C=CCSC | 54.8 |
| [CH2]S(=O)(=O)CCCCCS | [CH2-]S(=O)(=O)CCCCCS | 57.2 |
| CS(=O)(=O)[CH]CCCCS | CS(=O)(=O)[CH-]CCCCS | 48.5 |
| CS(=O)(=O)CCCCC[S] | CS(=O)(=O)CCCCC[S-] | 60.6 |
| O=CC1=Nc2ccc(-c3ccccc3)cc2[N]1 | O=Cc1nc2ccc(-c3ccccc3)cc2[n-]1 | 86.8 |
| [NH]C(N)C(=O)OCc1ccccc1 | [NH-]C(N)C(=O)OCc1ccccc1 | 39.9 |
| N[C](N)C(=O)OCc1ccccc1 | N[C-](N)C(=O)OCc1ccccc1 | 20.4 |
| [C]#CCC#CCNC(C)=O | [C-]#CCC#CCNC(C)=O | 79.9 |
| C#CCC#CC[N]C(C)=O | C#CCC#CC[N-]C(C)=O | 67.3 |
| C#CCC#CCNC([CH2])=O | C#CCC#CCNC([CH2-])=O | 39.0 |
| [CH2]S(=O)(=O)C(N)C(=O)NC[N+](=O)[O-] | [CH2-]S(=O)(=O)C(N)C(=O)NC[N+](=O)[O-] | 64.5 |
| CS(=O)(=O)[C](N)C(=O)NC[N+](=O)[O-] | CS(=O)(=O)[C-](N)C(=O)NC[N+](=O)[O-] | 57.6 |
| CS(=O)(=O)C(N)C(=O)[N]C[N+](=O)[O-] | CS(=O)(=O)C(N)C(=O)[N-]C[N+](=O)[O-] | 99.1 |